**Computed conformers of C[Si](C)(C)[C@@H]1O[C@H](NC(=O)N[C@@H]2CCCSC2)O[C@@H]1C(F)(F)F (gas phase, atoms numbered as in the SMILES, hydrogens last, from a machine-learned potential, ±0.1 kcal/mol)**

{"conformer": "1", "shape": "C1-Si2-C5-O6 -64°; O6-C7-N8-C9 148°; C7-N8-C9-O10 -14°; N8-C9-N11-C12 171°; C9-N11-C12-C13 -73°; N11 on C12 axial", "relative_energy_kcal_per_mol": 0.00}
{"conformer": "2", "shape": "C1-Si2-C5-O6 179°; O6-C7-N8-C9 108°; C7-N8-C9-O10 8°; N8-C9-N11-C12 -171°; C9-N11-C12-C13 -164°; N11 on C12 equatorial", "relative_energy_kcal_per_mol": 1.54}
{"conformer": "3", "shape": "C1-Si2-C5-O6 179°; O6-C7-N8-C9 145°; C7-N8-C9-O10 -10°; N8-C9-N11-C12 18°; C9-N11-C12-C13 -171°; N11 on C12 equatorial", "relative_energy_kcal_per_mol": 2.35}
{"conformer": "4", "shape": "C1-Si2-C5-O6 -62°; O6-C7-N8-C9 71°; C7-N8-C9-O10 174°; N8-C9-N11-C12 -176°; C9-N11-C12-C13 -165°; N11 on C12 equatorial; hydrogen bond N11-H···O6 2.25 Å", "relative_energy_kcal_per_mol": 2.85}
{"conformer": "5", "shape": "C1-Si2-C5-O6 55°; O6-C7-N8-C9 173°; C7-N8-C9-O10 -174°; N8-C9-N11-C12 178°; C9-N11-C12-C13 65°; N11 on C12 equatorial; hydrogen bond N11-H···O18 2.26 Å", "relative_energy_kcal_per_mol": 3.96}